Tautomeric equilibria (computed, isolated molecules, 298.15 K, ±2 kJ/mol)

tautomer A	tautomer B	ΔH (A to B) (kJ/mol)	ΔG (A to B) (kJ/mol)	B at equilibrium (%)
CC(C)CNC(=O)CN(C)C	CC(C)CN=C(O)CN(C)C	56.0	56.9	<1
CC(C)CNC(=O)CN(C)C	CC(C)CNC(O)=CN(C)C	96.1	95.5	<1
COC(=O)C(=O)C(=O)C(C)=O	C=C(O)C(=O)C(=O)C(=O)OC	17.9	22.1	<1
CC(=O)CCOC=Cc1ccc(C(F)(F)F)cc1	CC(O)=CCOC=Cc1ccc(C(F)(F)F)cc1	45.8	49.8	<1
CC(=O)CCOC=Cc1ccc(C(F)(F)F)cc1	C=C(O)CCOC=Cc1ccc(C(F)(F)F)cc1	48.6	53.8	<1